Acidities, computed (gas phase, 298.15 K, ±0.5 kcal/mol):

**C=CSC(C=C)CC(=O)O**

| ion formed | atom | deprotonation enthalpy (kcal/mol) |
| --- | --- | --- |
| C=CSC(C=C)CC(=O)[O-] | O | 338.5 |
| C=CSC(C=C)[CH-]C(=O)O | C | 356.2 |

**C=CSC(C=C)CC(C)=O**

| ion formed | atom | deprotonation enthalpy (kcal/mol) |
| --- | --- | --- |
| C=CSC(C=C)[CH-]C(C)=O | C | 354.9 |
| C=CSC(C=C)CC([CH2-])=O | C | 359.0 |

**C=CSC(C=C)CCO**

| ion formed | atom | deprotonation enthalpy (kcal/mol) |
| --- | --- | --- |
| C=CSC(C=C)CC[O-] | O | 368.1 |